**Bond dissociation enthalpy by substituent, computed (isolated molecules, 298.15 K, from a machine-learned potential, ±3 kJ/mol)**

substituent: molecule; product; bond dissociation enthalpy (kJ/mol)
carbamoyl: Cc1cccc(S(=O)(=O)NCC(N)=O)c1; Cc1c[c]cc(S(=O)(=O)NCC(N)=O)c1 + [H]; 472
acetyl: CC(=O)CNS(=O)(=O)c1cccc(C)c1; CC(=O)CNS(=O)(=O)c1c[c]cc(C)c1 + [H]; 472
phenyl: Cc1cccc(S(=O)(=O)NCc2ccccc2)c1; Cc1c[c]cc(S(=O)(=O)NCc2ccccc2)c1 + [H]; 472
tert-butyl: Cc1cccc(S(=O)(=O)NCC(C)(C)C)c1; Cc1c[c]cc(S(=O)(=O)NCC(C)(C)C)c1 + [H]; 472
isopropyl: Cc1cccc(S(=O)(=O)NCC(C)C)c1; Cc1c[c]cc(S(=O)(=O)NCC(C)C)c1 + [H]; 472
cyclopropyl: Cc1cccc(S(=O)(=O)NCC2CC2)c1; Cc1c[c]cc(S(=O)(=O)NCC2CC2)c1 + [H]; 472
dimethylamino: Cc1cccc(S(=O)(=O)NCN(C)C)c1; Cc1c[c]cc(S(=O)(=O)NCN(C)C)c1 + [H]; 472
ethyl: CCCNS(=O)(=O)c1cccc(C)c1; CCCNS(=O)(=O)c1c[c]cc(C)c1 + [H]; 473
formyl: Cc1cccc(S(=O)(=O)NCC=O)c1; Cc1c[c]cc(S(=O)(=O)NCC=O)c1 + [H]; 473
methoxy: COCNS(=O)(=O)c1cccc(C)c1; COCNS(=O)(=O)c1c[c]cc(C)c1 + [H]; 473
H: CNS(=O)(=O)c1cccc(C)c1; CNS(=O)(=O)c1c[c]cc(C)c1 + [H]; 473
vinyl: C=CCNS(=O)(=O)c1cccc(C)c1; C=CCNS(=O)(=O)c1c[c]cc(C)c1 + [H]; 473
amino: Cc1cccc(S(=O)(=O)NCN)c1; Cc1c[c]cc(S(=O)(=O)NCN)c1 + [H]; 473
methylthio: CSCNS(=O)(=O)c1cccc(C)c1; CSCNS(=O)(=O)c1c[c]cc(C)c1 + [H]; 473
acetamido: CC(=O)NCNS(=O)(=O)c1cccc(C)c1; CC(=O)NCNS(=O)(=O)c1c[c]cc(C)c1 + [H]; 473
mercapto: Cc1cccc(S(=O)(=O)NCS)c1; Cc1c[c]cc(S(=O)(=O)NCS)c1 + [H]; 473
bromo: Cc1cccc(S(=O)(=O)NCBr)c1; Cc1c[c]cc(S(=O)(=O)NCBr)c1 + [H]; 473
cyano: Cc1cccc(S(=O)(=O)NCC#N)c1; Cc1c[c]cc(S(=O)(=O)NCC#N)c1 + [H]; 473
nitro: Cc1cccc(S(=O)(=O)NC[N+](=O)[O-])c1; Cc1c[c]cc(S(=O)(=O)NC[N+](=O)[O-])c1 + [H]; 474
methylsulfonyl: Cc1cccc(S(=O)(=O)NCS(C)(=O)=O)c1; Cc1c[c]cc(S(=O)(=O)NCS(C)(=O)=O)c1 + [H]; 474